Relaxed molecules: computed positions (Å); atoms in no particular order

atom x y z
H1 2.15 -4.72 -0.60
H2 -1.06 4.12 1.42
H3 -1.81 -5.05 1.00
C4 -0.58 1.44 0.27
H5 1.71 -2.37 -1.19
C6 -0.23 -0.02 0.48
C7 0.20 -5.04 0.24
H8 -1.58 -0.77 -1.03
C9 -1.04 -4.46 0.52
H10 0.83 -0.11 0.74
C11 -0.29 -2.36 -0.42
H12 1.35 1.96 -0.54
H13 1.67 5.98 -0.85
C14 1.19 -4.28 -0.38
O15 -0.48 2.17 1.49
H16 0.38 -6.07 0.49
H17 0.08 -0.62 -1.59
H18 0.45 2.30 1.70
O19 0.74 5.83 -0.68
C20 0.94 -2.95 -0.70
H21 0.11 1.63 -1.77
P22 0.52 4.50 0.13
H23 -2.24 -2.69 0.41
C24 -1.28 -3.13 0.19
H25 -1.63 1.54 -0.03
C26 -0.54 -0.91 -0.73
C27 0.29 2.08 -0.80
O28 -0.74 4.91 0.97
H29 -0.80 -0.38 1.34
O30 1.69 4.00 0.86
O31 0.00 3.47 -0.96

Bonds of each atom but hydrogen, with their lengths:
C4: C6 1.52, O15 1.43, H25 1.10, C27 1.52
C6: C4 1.52, H10 1.10, C26 1.53, H29 1.09
C7: C9 1.40, C14 1.39, H16 1.08
C9: H3 1.08, C7 1.40, C24 1.39
C11: C20 1.39, C24 1.39, C26 1.50
C14: H1 1.08, C7 1.39, C20 1.39
O15: C4 1.43, H18 0.96
O19: H13 0.96, P22 1.57
C20: H5 1.08, C11 1.39, C14 1.39
P22: O19 1.57, O28 1.57, O30 1.47, O31 1.59
C24: C9 1.39, C11 1.39, H23 1.08
C26: C6 1.53, H8 1.09, C11 1.50, H17 1.10
C27: C4 1.52, H12 1.10, H21 1.08, O31 1.43
O28: H2 0.96, P22 1.57
O30: P22 1.47
O31: P22 1.59, C27 1.43

Double bond: P22=O30
Aromatic bonds: C7:C9, C7:C14, C9:C24, C11:C20, C11:C24, C14:C20

SMILES: O=P(O)(O)OC[C@H](O)CCc1ccccc1

Atoms in the order of the SMILES: O30, P22, O28, O19, O31, C27, C4, O15, C6, C26, C11, C20, C14, C7, C9, C24


atom x y z
H1 -3.08 1.17 1.74
H2 -1.23 0.78 -0.51
C3 -1.94 -1.24 1.17
C4 2.80 0.55 -1.20
C5 -0.26 2.05 3.40
H6 -2.58 -0.03 -1.29
H7 3.34 1.23 -0.54
C8 -1.51 -0.12 -1.06
H9 -1.65 -2.24 -0.71
H10 0.97 -1.89 -3.56
C11 -0.09 -0.19 2.53
C12 3.49 -0.42 -1.90
F13 4.82 -0.51 -1.74
C14 -1.38 -0.10 1.98
H15 1.45 0.78 3.65
H16 0.88 1.40 -0.82
H17 -1.80 -2.18 1.72
C18 -2.09 1.08 2.16
H19 -2.11 3.06 2.99
C20 -0.74 -0.18 -2.37
C21 -1.54 2.15 2.87
H22 -3.01 -1.10 1.05
H23 3.44 -2.05 -3.27
H24 -1.08 -1.02 -2.98
C25 0.75 -0.24 -2.21
H26 0.16 2.87 3.95
H27 -0.20 -1.50 -0.06
Br28 -1.22 1.40 -3.45
C29 2.86 -1.31 -2.74
H30 0.47 -1.11 2.40
C31 0.46 0.87 3.23
C32 1.48 -1.21 -2.89
C33 -1.27 -1.36 -0.20
C34 1.42 0.64 -1.36

Bonds of each atom but hydrogen, with their lengths:
C3: C14 1.51, H17 1.10, H22 1.09, C33 1.53
C4: H7 1.09, C12 1.38, C34 1.39
C5: C21 1.39, H26 1.07, C31 1.39
C8: H2 1.09, H6 1.10, C20 1.52, C33 1.53
C11: C14 1.41, H30 1.08, C31 1.38
C12: C4 1.38, F13 1.34, C29 1.38
F13: C12 1.34
C14: C3 1.51, C11 1.41, C18 1.39
C18: H1 1.08, C14 1.39, C21 1.40
C20: C8 1.52, H24 1.09, C25 1.50, Br28 1.97
C21: C5 1.39, C18 1.40, H19 1.08
C25: C20 1.50, C32 1.39, C34 1.39
Br28: C20 1.97
C29: C12 1.38, H23 1.08, C32 1.39
C31: C5 1.39, C11 1.38, H15 1.08
C32: H10 1.08, C25 1.39, C29 1.39
C33: C3 1.53, C8 1.53, H9 1.09, H27 1.09
C34: C4 1.39, H16 1.08, C25 1.39

Aromatic bonds: C4:C12, C4:C34, C5:C21, C5:C31, C11:C14, C11:C31, C12:C29, C14:C18, C18:C21, C25:C32, C25:C34, C29:C32

SMILES: Fc1ccc([C@H](Br)CCCc2ccccc2)cc1

Atoms in the order of the SMILES: F13, C12, C29, C32, C25, C20, Br28, C8, C33, C3, C14, C11, C31, C5, C21, C18, C34, C4